Calculated positions (Å), a relaxed molecule. Atoms in the order of the SMILES, hydrogens last

## C=C(C)C[C@@](N)(O)Br

atom x y z
C1 -0.679 -1.976 0.880
C2 -0.082 -1.124 0.044
C3 1.330 -1.315 -0.420
C4 -0.845 0.065 -0.484
C5 -0.184 1.400 -0.154
N6 0.155 1.529 1.184
O7 0.929 1.715 -0.899
Br8 -1.637 2.814 -0.739
H9 -1.699 -1.826 1.206
H10 -0.159 -2.848 1.253
H11 1.964 -0.506 -0.064
H12 1.383 -1.306 -1.510
H13 1.728 -2.262 -0.061
H14 -0.938 0.014 -1.570
H15 -1.854 0.067 -0.075
H16 -0.584 1.257 1.811
H17 0.523 2.442 1.406
H18 0.649 1.856 -1.808